Relaxed molecules, computed positions (Å). Atoms in no particular order

{"atoms": ["C", "H", "O", "F", "H", "C", "C", "C", "C", "C", "H", "H", "C", "C", "H", "F", "H", "C", "C", "C", "C", "N", "H", "F", "H"],
 "positions": [[-1.496, 0.23, -3.26], [-2.165, -0.207, 0.638], [-0.178, 0.358, -3.667], [-0.58, 1.677, -5.412], [-0.296, -0.542, 4.898], [-0.709, -0.341, 2.799], [2.366, -0.38, 4.885], [1.499, -0.307, 3.745], [0.009, 0.559, -4.986], [-1.113, -0.113, 0.384], [-2.239, 0.258, -4.041], [-2.818, -0.021, -1.7], [1.202, -0.067, 1.366], [-1.775, 0.079, -1.963], [0.251, 0.135, -1.211], [1.304, 0.651, -5.203], [3.108, -0.055, 2.346], [0.118, -0.409, 3.909], [2.038, -0.135, 2.467], [-0.784, 0.038, -0.912], [-0.188, -0.171, 1.512], [3.067, -0.441, 5.805], [1.638, 0.067, 0.387], [-0.479, -0.442, -5.72], [-1.78, -0.421, 2.928]]}

SMILES: N#Cc1ccc(/C=C/C=C\OC(F)(F)F)cc1

---

{"atoms": ["H", "H", "C", "H", "H", "C", "N", "C", "C", "H", "Si", "C", "C", "C", "Cl", "H", "H", "H", "H", "H", "C", "C", "H", "C", "H", "H", "H", "H", "N", "S"],
 "positions": [[2.543, -2.411, -1.951], [2.368, 1.799, -2.663], [-1.801, -0.693, 3.861], [2.466, -1.738, -0.328], [-2.03, -0.836, 0.492], [2.705, 0.838, -2.281], [-1.213, 1.707, 0.482], [-1.825, -0.438, 1.477], [1.89, -1.903, -1.24], [1.069, -2.583, -1.006], [1.272, -0.296, -1.961], [-0.466, 1.447, -0.63], [0.272, -0.628, -3.487], [-1.402, 0.628, 4.014], [-2.049, -1.676, 5.262], [-1.247, 1.033, 5.003], [0.201, -0.251, 0.201], [3.278, 1.01, -1.369], [0.901, -1.095, -4.247], [-0.14, 0.292, -3.897], [-1.396, 0.883, 1.613], [-2.014, -1.233, 2.601], [-0.856, 2.433, 2.991], [-1.19, 1.41, 2.887], [-1.604, 2.634, 0.493], [-2.344, -2.256, 2.501], [-0.554, -1.309, -3.272], [3.373, 0.385, -3.016], [0.242, 0.297, -0.647], [-0.447, 2.549, -1.881]]}

SMILES: C[Si](C)(C)NC(=S)Nc1ccc(Cl)cc1

---

{"atoms": ["C", "H", "H", "C", "C", "C", "F", "C", "H", "O", "H", "H", "N", "O", "H", "C", "H", "H", "H", "C", "C", "C", "H", "C", "H", "H"],
 "positions": [[-0.275, -1.682, 1.075], [0.04, 1.271, -3.606], [-2.459, -3.236, 1.679], [-0.171, 1.091, 0.854], [0.693, -1.067, 0.278], [0.689, 0.717, -2.931], [1.739, 0.204, -3.687], [-1.193, -0.894, 1.758], [0.169, -0.136, -2.501], [1.497, 3.725, -1.234], [-1.853, 1.092, 2.194], [-0.129, 2.17, 0.771], [1.167, 1.568, -1.913], [-2.181, -1.376, 2.555], [-0.295, -2.759, 1.15], [1.781, 0.971, -0.728], [2.284, 1.784, -0.209], [-3.144, -2.971, 3.297], [2.53, 0.25, -1.054], [0.76, 0.312, 0.156], [-2.29, -2.783, 2.657], [1.111, 2.925, -2.056], [-1.396, -3.217, 3.107], [-1.134, 0.5, 1.646], [1.408, -1.685, -0.251], [0.653, 3.224, -3.01]]}

SMILES: COc1ccc(CN(C=O)CF)cc1

---

{"atoms": ["H", "H", "H", "F", "C", "C", "C", "C", "C", "C", "H", "C", "H", "O", "H", "H", "H", "C", "H", "C", "H", "C", "H", "H", "C", "C", "H", "C", "S"],
 "positions": [[1.348, -0.837, 3.657], [3.675, 1.585, -0.985], [-1.917, -2.304, 0.265], [-3.314, -0.741, -1.292], [-0.184, -1.334, 2.136], [1.443, 0.512, -1.976], [0.937, 1.324, -0.966], [0.677, -0.547, -2.468], [-0.578, -0.797, -1.944], [-1.495, -1.025, 1.903], [4.406, 1.666, -2.602], [3.474, 1.718, -2.05], [-0.723, 1.696, 0.335], [2.666, 0.672, -2.55], [3.008, 2.691, -2.213], [1.086, -1.158, -3.259], [-1.17, -1.614, -2.333], [-2.344, -1.419, 0.738], [-0.473, 0.644, 4.838], [-0.588, 0.07, 3.935], [0.387, -1.978, 1.485], [-2.425, -0.309, -0.309], [1.506, 2.152, -0.575], [-3.359, -1.662, 1.054], [0.338, -0.71, 3.303], [-0.335, 1.064, -0.454], [-2.856, 0.59, 0.139], [-1.099, 0.01, -0.928], [-2.092, 0.041, 3.116]]}

SMILES: COc1ccc([C@@H](F)Cc2cccs2)cc1

---

{"atoms": ["H", "H", "C", "H", "O", "H", "O", "H", "C", "H", "H", "C", "H", "C", "C", "H", "C", "H", "S", "H", "O", "C", "C", "O", "C", "H", "C", "C", "H", "H", "C"],
 "positions": [[0.116, 5.521, 0.334], [0.193, 3.843, -0.302], [-0.192, -0.084, 1.905], [1.537, 4.493, 0.704], [1.574, 2.198, 2.079], [1.067, -4.121, -3.976], [-1.764, 3.807, 1.681], [-1.571, 1.501, 2.448], [0.282, -3.372, -0.917], [0.515, -5.248, -2.737], [0.823, -0.402, 2.151], [0.138, -3.18, -2.288], [-0.863, -0.892, 2.197], [-0.142, -1.891, -2.755], [-0.129, -1.03, -0.502], [0.501, -4.361, -0.538], [-0.545, 1.198, 2.643], [-0.647, -4.47, -3.811], [-0.369, 3.966, 1.965], [-0.257, -1.727, -3.819], [0.051, 4.764, 3.082], [0.467, 4.508, 0.513], [-0.272, -0.829, -1.879], [-0.42, 1.262, -0.03], [0.147, -2.311, -0.029], [0.265, -2.491, 1.03], [0.277, -4.321, -3.253], [0.387, 2.3, 2.219], [-0.485, 0.167, -2.238], [-0.421, 1.064, 3.719], [-0.266, 0.135, 0.406]]}

SMILES: Cc1ccc(C(=O)CCC(=O)S(C)(=O)=O)cc1

---

{"atoms": ["C", "C", "C", "H", "C", "H", "H", "S", "C", "C", "H", "H", "O", "C", "C", "C", "H", "H", "S", "H", "H", "H", "O"],
 "positions": [[-0.004, 0.017, 0.944], [2.157, -0.319, -0.199], [-1.426, -0.162, 1.165], [0.271, -1.319, -0.677], [1.25, 1.018, -2.439], [-4.315, 0.499, 2.727], [1.333, 1.874, -3.104], [2.411, 1.314, -1.105], [-2.19, 0.482, 2.106], [2.924, -1.35, -0.98], [0.478, 0.739, 1.593], [1.514, 0.101, -2.963], [2.411, -2.096, -1.779], [0.724, -0.612, 0.008], [-3.81, -0.824, 1.1], [-3.557, 0.103, 2.07], [4.014, -1.359, -0.819], [-1.775, 1.207, 2.79], [-2.395, -1.241, 0.23], [0.25, 0.961, -2.015], [2.683, -0.089, 0.73], [-4.75, -1.286, 0.852], [1.803, 2.343, -0.235]]}

SMILES: C[S@@](=O)[C@H](C=O)/C=C/c1cccs1